Conformers, computed (gas phase, atoms numbered as in the SMILES, hydrogens last, machine-learned potential, ±0.4 kJ/mol)

NCC(O)(O)C[C@@H]1CO1:

| conformer | shape | energy above the lowest (kJ/mol) |
| --- | --- | --- |
| 1 | H10-N1-C2-C3 76°; N1-C2-C3-O4 49°; C2-C3-O4-H14 -34°; C2-C3-O5-H15 160°; C2-C3-C6-C7 -61°; hydrogen bond O4-H···N1 2.07 Å | 0.0 |
| 2 | H10-N1-C2-C3 76°; N1-C2-C3-O4 50°; C2-C3-O4-H14 -37°; C2-C3-O5-H15 166°; C2-C3-C6-C7 180°; hydrogen bond O4-H···N1 2.10 Å | 5.2 |
| 3 | H10-N1-C2-C3 -178°; N1-C2-C3-O4 -62°; C2-C3-O4-H14 158°; C2-C3-O5-H15 72°; C2-C3-C6-C7 177°; hydrogen bond O4-H···O9 1.95 Å | 5.8 |
| 4 | H10-N1-C2-C3 -166°; N1-C2-C3-O4 50°; C2-C3-O4-H14 -35°; C2-C3-O5-H15 160°; C2-C3-C6-C7 59°; hydrogen bond O4-H···N1 2.09 Å | 6.7 |
| 5 | H10-N1-C2-C3 50°; N1-C2-C3-O4 60°; C2-C3-O4-H14 -66°; C2-C3-O5-H15 -167°; C2-C3-C6-C7 174°; hydrogen bond O5-H···O9 1.88 Å | 10.0 |

NCC(O)(O)CCF:

| conformer | shape | energy above the lowest (kJ/mol) |
| --- | --- | --- |
| 1 | H9-N1-C2-C3 165°; N1-C2-C3-O4 -48°; C2-C3-O4-H13 33°; C2-C3-O5-H14 -156°; C2-C3-C6-C7 -61°; hydrogen bond O4-H···N1 2.05 Å | 0.0 |
| 2 | H9-N1-C2-C3 75°; N1-C2-C3-O4 -69°; C2-C3-O4-H13 160°; C2-C3-O5-H14 -35°; C2-C3-C6-C7 60°; hydrogen bond O5-H···N1 2.08 Å | 5.2 |
| 3 | H9-N1-C2-C3 63°; N1-C2-C3-O4 -176°; C2-C3-O4-H13 -163°; C2-C3-O5-H14 -76°; C2-C3-C6-C7 -173° | 6.4 |
| 4 | H9-N1-C2-C3 75°; N1-C2-C3-O4 -69°; C2-C3-O4-H13 163°; C2-C3-O5-H14 -37°; C2-C3-C6-C7 147°; hydrogen bond O5-H···N1 2.10 Å | 8.7 |
| 5 | H9-N1-C2-C3 -69°; N1-C2-C3-O4 -178°; C2-C3-O4-H13 66°; C2-C3-O5-H14 165°; C2-C3-C6-C7 174° | 8.9 |

NCC(O)(O)CCO:

| conformer | shape | energy above the lowest (kJ/mol) |
| --- | --- | --- |
| 1 | H9-N1-C2-C3 -170°; N1-C2-C3-O4 -65°; C2-C3-O4-H13 -168°; C2-C3-O5-H14 -41°; C2-C3-C6-C7 -172°; hydrogen bond O4-H···O8 1.95 Å; hydrogen bond O5-H···N1 2.15 Å | 0.0 |
| 2 | H9-N1-C2-C3 -180°; N1-C2-C3-O4 179°; C2-C3-O4-H13 69°; C2-C3-O5-H14 159°; C2-C3-C6-C7 176°; hydrogen bond O5-H···O8 1.89 Å | 9.1 |
| 3 | H9-N1-C2-C3 -62°; N1-C2-C3-O4 57°; C2-C3-O4-H13 78°; C2-C3-O5-H14 160°; C2-C3-C6-C7 175°; hydrogen bond O5-H···O8 1.90 Å | 9.6 |
| 4 | H9-N1-C2-C3 -77°; N1-C2-C3-O4 -47°; C2-C3-O4-H13 33°; C2-C3-O5-H14 -156°; C2-C3-C6-C7 -63°; hydrogen bond O4-H···N1 2.04 Å | 10.3 |
| 5 | H9-N1-C2-C3 -76°; N1-C2-C3-O4 43°; C2-C3-O4-H13 -95°; C2-C3-O5-H14 -170°; C2-C3-C6-C7 52°; hydrogen bond O4-H···O8 2.01 Å; hydrogen bond O8-H···N1 1.94 Å | 10.4 |

NCC(O)(O)CF:

| conformer | shape | energy above the lowest (kJ/mol) |
| --- | --- | --- |
| 1 | H8-N1-C2-C3 -163°; N1-C2-C3-O4 -72°; C2-C3-O4-H12 153°; C2-C3-O5-H13 -32°; C2-C3-C6-F7 -57°; hydrogen bond O5-H···N1 2.08 Å | 0.0 |
| 2 | H8-N1-C2-C3 161°; N1-C2-C3-O4 -160°; C2-C3-O4-H12 91°; C2-C3-O5-H13 22°; C2-C3-C6-F7 -49°; hydrogen bond O5-H···N1 1.99 Å | 7.3 |
| 3 | H8-N1-C2-C3 -178°; N1-C2-C3-O4 -180°; C2-C3-O4-H12 70°; C2-C3-O5-H13 166°; C2-C3-C6-F7 -165° | 9.4 |
| 4 | H8-N1-C2-C3 -90°; N1-C2-C3-O4 -167°; C2-C3-O4-H12 175°; C2-C3-O5-H13 31°; C2-C3-C6-F7 57°; hydrogen bond O5-H···N1 2.11 Å | 12.8 |
| 5 | H8-N1-C2-C3 -71°; N1-C2-C3-O4 -174°; C2-C3-O4-H12 68°; C2-C3-O5-H13 169°; C2-C3-C6-F7 -165° | 14.5 |

NCC(O)(O)CO:

| conformer | shape | energy above the lowest (kJ/mol) |
| --- | --- | --- |
| 1 | H8-N1-C2-C3 163°; N1-C2-C3-O4 -47°; C2-C3-O4-H12 33°; C2-C3-O5-H13 -163°; C2-C3-C6-O7 65°; hydrogen bond O4-H···N1 2.06 Å | 0.0 |
| 2 | H8-N1-C2-C3 77°; N1-C2-C3-O4 180°; C2-C3-O4-H12 163°; C2-C3-O5-H13 105°; C2-C3-C6-O7 -76°; hydrogen bond O5-H···O7 2.10 Å; hydrogen bond O7-H···N1 2.03 Å | 8.2 |
| 3 | H8-N1-C2-C3 67°; N1-C2-C3-O4 -61°; C2-C3-O4-H12 75°; C2-C3-O5-H13 162°; C2-C3-C6-O7 -174°; hydrogen bond O5-H···O7 2.21 Å | 10.9 |
| 4 | H8-N1-C2-C3 169°; N1-C2-C3-O4 -178°; C2-C3-O4-H12 -68°; C2-C3-O5-H13 -116°; C2-C3-C6-O7 77°; hydrogen bond O5-H···O7 2.15 Å; hydrogen bond O7-H···N1 2.06 Å | 11.2 |
| 5 | H8-N1-C2-C3 -70°; N1-C2-C3-O4 -57°; C2-C3-O4-H12 162°; C2-C3-O5-H13 73°; C2-C3-C6-O7 -174°; hydrogen bond O4-H···O7 2.20 Å | 11.8 |

NCC(O)(O)COc1ccccc1:

| conformer | shape | energy above the lowest (kJ/mol) |
| --- | --- | --- |
| 1 | H14-N1-C2-C3 -164°; N1-C2-C3-O4 49°; C2-C3-O4-H18 -32°; C2-C3-O5-H19 153°; C2-C3-C6-O7 -56°; hydrogen bond O4-H···N1 2.08 Å | 0.0 |
| 2 | H14-N1-C2-C3 -74°; N1-C2-C3-O4 68°; C2-C3-O4-H18 177°; C2-C3-O5-H19 40°; C2-C3-C6-O7 -169°; hydrogen bond O5-H···N1 2.13 Å | 0.2 |
| 3 | H14-N1-C2-C3 -162°; N1-C2-C3-O4 48°; C2-C3-O4-H18 -32°; C2-C3-O5-H19 154°; C2-C3-C6-O7 -52°; hydrogen bond O4-H···N1 2.05 Å | 3.0 |
| 4 | H14-N1-C2-C3 -178°; N1-C2-C3-O4 -61°; C2-C3-O4-H18 164°; C2-C3-O5-H19 -169°; C2-C3-C6-O7 -178° | 6.1 |
| 5 | H14-N1-C2-C3 57°; N1-C2-C3-O4 60°; C2-C3-O4-H18 168°; C2-C3-O5-H19 -169°; C2-C3-C6-O7 -180° | 8.3 |